Conformers, computed (gas phase, atoms numbered as in the SMILES, hydrogens last, machine-learned potential, ±0.1 kcal/mol):

C=C[C@H](CO)C[C@@H](Br)C=C:

conformer	shape	relative energy (kcal/mol)
1	C1-C2-C3-C4 -105°; C2-C3-C4-O5 59°; C3-C4-O5-H17 -47°; C2-C3-C6-C7 178°; C3-C6-C7-Br8 60°	0.00
2	C1-C2-C3-C4 -119°; C2-C3-C4-O5 -63°; C3-C4-O5-H17 177°; C2-C3-C6-C7 -64°; C3-C6-C7-Br8 175°	0.03
3	C1-C2-C3-C4 -10°; C2-C3-C4-O5 -71°; C3-C4-O5-H17 56°; C2-C3-C6-C7 177°; C3-C6-C7-Br8 58°	0.04
4	C1-C2-C3-C4 115°; C2-C3-C4-O5 -71°; C3-C4-O5-H17 55°; C2-C3-C6-C7 177°; C3-C6-C7-Br8 58°	0.16
5	C1-C2-C3-C4 -117°; C2-C3-C4-O5 175°; C3-C4-O5-H17 180°; C2-C3-C6-C7 -72°; C3-C6-C7-Br8 166°	0.64

N#C[C@H]1CN[C@H](CO)[C@H]2SCCCC[C@H]21:

conformer	shape	relative energy (kcal/mol)
1	N5-C6-C7-O8 59°; C6-C7-O8-H23 -175°; C2 on C3 equatorial; C7 on C6 equatorial; S10 on C9 equatorial; C14 on C15 axial	0.00
2	N5-C6-C7-O8 -59°; C6-C7-O8-H23 44°; C2 on C3 equatorial; C7 on C6 equatorial; S10 on C9 equatorial; C14 on C15 axial; hydrogen bond O8-H···N5 2.28 Å	0.12
3	N5-C6-C7-O8 147°; C6-C7-O8-H23 63°; C2 on C3 equatorial; C7 on C6 equatorial; S10 on C9 equatorial; C14 on C15 axial	2.47
4	N5-C6-C7-O8 57°; C6-C7-O8-H23 -39°; C2 on C3 equatorial; C7 on C6 equatorial; S10 on C9 equatorial; C14 on C15 axial; hydrogen bond O8-H···N5 2.22 Å	3.16
5	N5-C6-C7-O8 60°; C6-C7-O8-H23 -176°; C2 on C3 equatorial; C7 on C6 equatorial; S10 on C9 equatorial; C14 on C15 axial	3.26

N#C[C@H]1CN[C@H](CO)[C@H]2SCCCC[C@@H]21:

conformer	shape	relative energy (kcal/mol)
1	N5-C6-C7-O8 -61°; C6-C7-O8-H23 47°; C2 on C3 equatorial; C7 on C6 equatorial; S10 on C9 equatorial; C14 on C15 equatorial	0.00
2	N5-C6-C7-O8 57°; C6-C7-O8-H23 179°; C2 on C3 equatorial; C7 on C6 equatorial; S10 on C9 equatorial; C14 on C15 equatorial	0.65
3	N5-C6-C7-O8 58°; C6-C7-O8-H23 -180°; C2 on C3 equatorial; C7 on C6 equatorial; S10 on C9 equatorial; C14 on C15 equatorial	0.73
4	N5-C6-C7-O8 55°; C6-C7-O8-H23 -38°; C2 on C3 equatorial; C7 on C6 equatorial; S10 on C9 equatorial; C14 on C15 equatorial; hydrogen bond O8-H···N5 2.20 Å	0.96
5	N5-C6-C7-O8 154°; C6-C7-O8-H23 69°; C2 on C3 equatorial; C7 on C6 equatorial; S10 on C9 equatorial; C14 on C15 equatorial	1.25

O=C1NC[C@H]1Cc1ccccc1:

conformer	shape	relative energy (kcal/mol)
1	C4-C5-C6-C7 44°; C5-C6-C7-C8 -101°	0.00
2	C4-C5-C6-C7 -73°; C5-C6-C7-C8 105°	0.74
3	C4-C5-C6-C7 -173°; C5-C6-C7-C8 -54°	1.52